Enthalpies of isomers (calculated, isolated molecules, 298.15 K)

C13H21ClN2O7S (±0.3 kcal/mol)

| isomer | relative enthalpy (kcal/mol) |
| --- | --- |
| COC(=O)[C@@]12C[C@@H](O)[C@H](C(=O)O)[C@H](S(N)(=O)=O)[C@H]1C[C@H](Cl)C[C@@H]2N | 0.0 |
| COC(=O)[C@@]12C[C@H](O)[C@@H](C(=O)O)[C@@H](S(N)(=O)=O)[C@@H]1C[C@H](Cl)C[C@@H]2N | 0.0 |
| COC(=O)[C@@]12C[C@@H](O)[C@@H](C(=O)O)[C@@H](S(N)(=O)=O)[C@@H]1C[C@@H](Cl)C[C@H]2N | 2.1 |
| COC(=O)[C@@]12C[C@H](O)[C@H](C(=O)O)[C@@H](S(N)(=O)=O)[C@H]1C[C@@H](Cl)C[C@@H]2N | 5.8 |

C6H7FO (±0.4 kcal/mol)

| isomer | relative enthalpy (kcal/mol) |
| --- | --- |
| C=C(/C=C/C=O)CF | 0.0 |
| C=C(C=O)/C=C/CF | 2.3 |
| CC#C[C@@H]1O[C@@H]1CF | 37.9 |

C15H21N (±0.7 kcal/mol)

| isomer | relative enthalpy (kcal/mol) |
| --- | --- |
| CC(C)c1cc2cccc(C(C)(C)C)c2[nH]1 | 0.0 |
| c1cc2c(cn1)C[C@@H]1CCCCC[C@H]1CC2 | 10.1 |
| C=C[C@@H](Cc1ccccc1)N/C=C\C(C)C | 39.2 |
| c1cc2c(c(C[C@@H]3CCCNCC3)c1)CC2 | 41.8 |
| C#C[C@H]1CC[C@H](CCCc2ccc[nH]2)CC1 | 49.8 |

C12H14O (±0.2 kcal/mol)

| isomer | relative enthalpy (kcal/mol) |
| --- | --- |
| C(=C/[C@@H]1CO1)/CCc1ccccc1 | 0.0 |
| C(=C\[C@@H]1CO1)/CCc1ccccc1 | 0.3 |

C4H4F3NO4 (±0.2 kcal/mol)

| isomer | relative enthalpy (kcal/mol) |
| --- | --- |
| O=C(O)C/C(=N\O)OC(F)(F)F | 0.0 |
| O=C(O)C/C(=N/O)OC(F)(F)F | 0.9 |

C11H20O3S (±0.2 kcal/mol)

| isomer | relative enthalpy (kcal/mol) |
| --- | --- |
| COC(=O)C[C@@H](C)[C@H]1CC[C@@H](O)CSC1 | 0.0 |
| COC(=O)C[C@@H](C)[C@@H]1CC[C@H](O)CSC1 | 0.7 |
| COC(=O)C[C@@H](C)[C@@H]1CC[C@@H](O)CSC1 | 1.3 |
| COC(=O)C[C@@H](C)[C@H]1CC[C@H](O)CSC1 | 1.3 |

C5H6F2N2O (±0.5 kcal/mol)

| isomer | relative enthalpy (kcal/mol) |
| --- | --- |
| N#CCNC(=O)CC(F)F | 0.0 |
| N#CC/C(CC(F)F)=N/O | 40.1 |

C17H30N2O3S (±0.3 kcal/mol)

| isomer | relative enthalpy (kcal/mol) |
| --- | --- |
| CO[C@@]12CC[C@@H](COC(=O)C3CCCCCC3)N[C@H]1SCNC2 | 0.0 |
| CO[C@@]12CC[C@H](COC(=O)C3CCCCCC3)N[C@H]1SCNC2 | 0.4 |
| CO[C@@]12CC[C@@H](COC(=O)C3CCCCCC3)N[C@@H]1SCNC2 | 0.8 |
| CO[C@@]12CC[C@H](COC(=O)C3CCCCCC3)N[C@@H]1SCNC2 | 1.3 |